## Conformers, computed (gas phase, atoms numbered as in the SMILES, hydrogens last, ±0.1 kcal/mol)

### O=C[C@H]1C=C1c1ccc(C(F)(F)F)cc1

conformer: shape, energy above the lowest (kcal/mol)
1: O1-C2-C3-C4 154°; C4-C5-C6-C7 -179°; C8-C9-C10-F11 -22°, 0.00
2: O1-C2-C3-C4 154°; C4-C5-C6-C7 2°; C8-C9-C10-F11 -34°, 0.01
3: O1-C2-C3-C4 154°; C4-C5-C6-C7 2°; C8-C9-C10-F11 -119°, 0.06

### CC(C)(C)C[C@](O)(C#N)CN

1: C1-C2-C5-C6 166°; C2-C5-C6-O7 49°; C5-C6-O7-H23 159°; C5-C6-C10-N11 -174°; C6-C10-N11-H26 160°; hydrogen bond O7-H···N11 2.12 Å, 0.00
2: C1-C2-C5-C6 -167°; C2-C5-C6-O7 -174°; C5-C6-O7-H23 162°; C5-C6-C10-N11 -167°; C6-C10-N11-H26 -81°; hydrogen bond O7-H···N11 2.07 Å, 1.88
3: C1-C2-C5-C6 47°; C2-C5-C6-O7 46°; C5-C6-O7-H23 85°; C5-C6-C10-N11 -75°; C6-C10-N11-H26 91°; hydrogen bond O7-H···N11 2.08 Å, 2.56
4: C1-C2-C5-C6 166°; C2-C5-C6-O7 49°; C5-C6-O7-H23 179°; C5-C6-C10-N11 -179°; C6-C10-N11-H26 68°, 3.38
5: C1-C2-C5-C6 -165°; C2-C5-C6-O7 -175°; C5-C6-O7-H23 85°; C5-C6-C10-N11 -65°; C6-C10-N11-H26 86°; hydrogen bond O7-H···N11 2.15 Å, 3.69

### C#CC/N=C(/Cc1ccc(C)cc1)OC

1: C2-C3-N4-C5 -77°; N4-C5-C6-C7 -105°; C5-C6-C7-C8 -146°; N4-C5-O14-C15 -176°, 0.00
2: C2-C3-N4-C5 -76°; N4-C5-C6-C7 107°; C5-C6-C7-C8 -42°; N4-C5-O14-C15 170°, 0.46
3: C2-C3-N4-C5 -177°; N4-C5-C6-C7 -103°; C5-C6-C7-C8 45°; N4-C5-O14-C15 -175°, 0.51
4: C2-C3-N4-C5 -178°; N4-C5-C6-C7 -105°; C5-C6-C7-C8 -139°; N4-C5-O14-C15 -175°, 0.53

### C#CC/N=C(\Cc1ccc(C)cc1)OC

1: C2-C3-N4-C5 78°; N4-C5-C6-C7 79°; C5-C6-C7-C8 51°; N4-C5-O14-C15 -1°, 0.00
2: C2-C3-N4-C5 -77°; N4-C5-C6-C7 -79°; C5-C6-C7-C8 -52°; N4-C5-O14-C15 1°, 0.00
3: C2-C3-N4-C5 75°; N4-C5-C6-C7 80°; C5-C6-C7-C8 57°; N4-C5-O14-C15 -1°, 0.01
4: C2-C3-N4-C5 100°; N4-C5-C6-C7 -69°; C5-C6-C7-C8 -50°; N4-C5-O14-C15 1°, 0.98
5: C2-C3-N4-C5 -81°; N4-C5-C6-C7 126°; C5-C6-C7-C8 -75°; N4-C5-O14-C15 -1°, 1.09

### CS(=O)(=O)COC(=N)CC1CC1

1: C1-S2-C5-O6 -58°; S2-C5-O6-C7 -174°; C5-O6-C7-N8 -2°; O6-C7-C9-C10 171°; C7-C9-C10-C11 82°, 0.00
2: C1-S2-C5-O6 75°; S2-C5-O6-C7 -96°; C5-O6-C7-N8 2°; O6-C7-C9-C10 -88°; C7-C9-C10-C11 -38°, 0.38
3: C1-S2-C5-O6 -105°; S2-C5-O6-C7 83°; C5-O6-C7-N8 2°; O6-C7-C9-C10 -60°; C7-C9-C10-C11 -150°, 0.61
4: C1-S2-C5-O6 -60°; S2-C5-O6-C7 -99°; C5-O6-C7-N8 -11°; O6-C7-C9-C10 -56°; C7-C9-C10-C11 -140°, 0.99
5: C1-S2-C5-O6 58°; S2-C5-O6-C7 174°; C5-O6-C7-N8 0°; O6-C7-C9-C10 -65°; C7-C9-C10-C11 -150°, 1.17

### CP(C)CC(=N)OCBr

1: C1-P2-C4-C5 165°; P2-C4-C5-N6 -106°; C4-C5-O7-C8 -170°; C5-O7-C8-Br9 82°, 0.00
2: C1-P2-C4-C5 45°; P2-C4-C5-N6 88°; C4-C5-O7-C8 176°; C5-O7-C8-Br9 -174°, 0.87
3: C1-P2-C4-C5 -174°; P2-C4-C5-N6 112°; C4-C5-O7-C8 177°; C5-O7-C8-Br9 -174°, 1.77
4: C1-P2-C4-C5 78°; P2-C4-C5-N6 30°; C4-C5-O7-C8 -179°; C5-O7-C8-Br9 -178°, 1.79
5: C1-P2-C4-C5 171°; P2-C4-C5-N6 57°; C4-C5-O7-C8 178°; C5-O7-C8-Br9 -176°, 1.82